Vibrations (computed, isolated molecules, harmonic)

**CCOc1nnnn1C#Cc1csnc1C(=O)C[Si](C)(C)C, C13H17N5O2SSi**

Frequencies (harmonic, cm-1): 7, 18, 19, 35, 43, 55, 63, 76, 98, 107, 143, 146, 151, 161, 165, 176, 183, 191, 202, 220, 233, 249, 259, 268, 309, 350, 351, 358, 390, 428, 458, 509, 525, 562, 580, 632, 639, 662, 683, 689, 692, 707, 708, 725, 737, 754, 760, 810, 818, 819, 826, 838, 863, 875, 876, 881, 892, 923, 979, 1021, 1062, 1097, 1110, 1136, 1142, 1150, 1169, 1187, 1258, 1291, 1292, 1298, 1308, 1333, 1351, 1382, 1399, 1426, 1438, 1452, 1456, 1458, 1460, 1469, 1470, 1476, 1493, 1501, 1508, 1526, 1575, 1629, 1728, 2340, 3024, 3026, 3028, 3054, 3062, 3069, 3105, 3111, 3112, 3113, 3114, 3114, 3117, 3133, 3137, 3146, 3249
Zero-point energy: 7.934 eV
Entropy at 298.15 K (vibrations below 60 cm^-1 counted as 60): 702.3 J/(mol K)
Rotational constants (GHz): 0.306, 0.160, 0.113

**CCOc1nnnn1C(=O)N[C@@H]1CS[C@H](NNC(F)F)C1, C9H15F2N7O2S**

Frequencies (harmonic, cm-1): 13, 27, 33, 40, 50, 61, 78, 100, 101, 114, 137, 166, 179, 210, 239, 252, 282, 292, 328, 340, 381, 409, 427, 438, 466, 507, 519, 578, 601, 622, 657, 676, 688, 704, 723, 745, 755, 782, 817, 823, 848, 867, 908, 911, 919, 976, 982, 1006, 1016, 1043, 1060, 1082, 1104, 1122, 1127, 1145, 1147, 1154, 1173, 1206, 1214, 1217, 1242, 1255, 1278, 1304, 1324, 1333, 1350, 1360, 1365, 1388, 1390, 1396, 1396, 1426, 1478, 1481, 1494, 1497, 1502, 1503, 1515, 1533, 1554, 1615, 1815, 3016, 3053, 3075, 3076, 3089, 3101, 3133, 3139, 3143, 3151, 3152, 3161, 3500, 3506, 3523
Zero-point energy: 7.575 eV
Entropy at 298.15 K (vibrations below 60 cm^-1 counted as 60): 625.4 J/(mol K)
Rotational constants (GHz): 0.411, 0.169, 0.133

**CCOc1nnsn1, C3H5N3OS**

Frequencies (harmonic, cm-1): 69, 108, 160, 249, 300, 345, 478, 547, 612, 703, 758, 821, 838, 885, 930, 1046, 1090, 1147, 1189, 1231, 1310, 1378, 1408, 1439, 1495, 1509, 1524, 1563, 3057, 3059, 3106, 3139, 3147
Zero-point energy: 2.519 eV
Entropy at 298.15 K (vibrations below 60 cm^-1 counted as 60): 362.9 J/(mol K)
Rotational constants (GHz): 6.019, 0.987, 0.857

**CCOc1noc(/C=N/[C@@]23CCCC[C@@H]2[C@@H](NC(C)=O)C3)n1, C15H22N4O3**

Frequencies (harmonic, cm-1): 18, 28, 29, 44, 57, 66, 81, 85, 97, 128, 140, 155, 192, 198, 217, 248, 270, 282, 298, 318, 350, 366, 387, 396, 435, 446, 478, 487, 507, 550, 566, 605, 626, 657, 676, 705, 754, 773, 785, 803, 822, 833, 867, 880, 908, 921, 926, 934, 954, 962, 974, 980, 990, 1014, 1032, 1036, 1056, 1058, 1062, 1071, 1099, 1109, 1126, 1149, 1162, 1173, 1188, 1191, 1219, 1223, 1248, 1270, 1281, 1288, 1296, 1311, 1314, 1332, 1350, 1355, 1371, 1376, 1388, 1390, 1394, 1397, 1409, 1424, 1458, 1473, 1482, 1486, 1495, 1495, 1496, 1498, 1509, 1510, 1527, 1553, 1593, 1619, 1707, 1738, 3009, 3019, 3026, 3030, 3056, 3056, 3057, 3058, 3072, 3075, 3083, 3084, 3091, 3103, 3122, 3128, 3138, 3139, 3141, 3146, 3146, 3618
Zero-point energy: 10.071 eV
Entropy at 298.15 K (vibrations below 60 cm^-1 counted as 60): 642.2 J/(mol K)
Rotational constants (GHz): 0.419, 0.133, 0.105

**CCOc1noc(/C=N/[C@@]23CCCC[C@@H]2[C@H](NC(C)=O)C3)n1, C15H22N4O3**

Frequencies (harmonic, cm-1): 24, 26, 35, 43, 52, 60, 81, 87, 100, 120, 132, 157, 176, 198, 212, 224, 268, 286, 291, 336, 349, 357, 388, 396, 416, 444, 458, 468, 494, 529, 580, 617, 630, 647, 685, 706, 715, 743, 776, 813, 821, 826, 846, 864, 892, 908, 911, 939, 956, 968, 977, 984, 1005, 1019, 1037, 1042, 1049, 1059, 1065, 1080, 1087, 1103, 1126, 1130, 1131, 1170, 1202, 1211, 1213, 1238, 1266, 1270, 1287, 1292, 1309, 1333, 1338, 1346, 1356, 1360, 1376, 1383, 1388, 1392, 1395, 1399, 1408, 1421, 1444, 1479, 1480, 1485, 1489, 1492, 1495, 1497, 1505, 1507, 1517, 1534, 1592, 1616, 1707, 1745, 3015, 3026, 3041, 3042, 3052, 3055, 3060, 3068, 3069, 3075, 3080, 3084, 3086, 3093, 3095, 3129, 3133, 3138, 3139, 3148, 3155, 3658
Zero-point energy: 10.063 eV
Entropy at 298.15 K (vibrations below 60 cm^-1 counted as 60): 645.6 J/(mol K)
Rotational constants (GHz): 0.740, 0.100, 0.093

**CCOc1noc(/C=N/[C@@]23CCCC[C@H]2[C@@H](NC(C)=O)C3)n1, C15H22N4O3**

Frequencies (harmonic, cm-1): 21, 26, 32, 38, 58, 68, 88, 93, 104, 126, 159, 171, 197, 213, 224, 253, 262, 277, 295, 326, 369, 382, 411, 428, 441, 453, 492, 504, 524, 557, 570, 611, 624, 694, 697, 706, 715, 757, 774, 808, 821, 824, 838, 856, 888, 910, 925, 941, 948, 951, 956, 960, 990, 1010, 1032, 1039, 1057, 1061, 1066, 1071, 1080, 1111, 1114, 1132, 1162, 1179, 1193, 1209, 1211, 1227, 1252, 1261, 1270, 1276, 1284, 1293, 1327, 1338, 1345, 1365, 1372, 1377, 1380, 1385, 1394, 1409, 1419, 1422, 1442, 1476, 1482, 1493, 1495, 1496, 1496, 1503, 1505, 1511, 1516, 1553, 1594, 1637, 1707, 1739, 3019, 3023, 3036, 3042, 3044, 3053, 3055, 3070, 3075, 3077, 3078, 3088, 3094, 3096, 3131, 3135, 3136, 3138, 3143, 3150, 3156, 3605
Zero-point energy: 10.078 eV
Entropy at 298.15 K (vibrations below 60 cm^-1 counted as 60): 634.3 J/(mol K)
Rotational constants (GHz): 0.370, 0.167, 0.129